## Calculated conformers (gas phase, atoms numbered as in the SMILES, hydrogens last, machine-learned potential, ±0.1 kcal/mol)

### N#CCCOCC=O

conformer: shape | relative energy (kcal/mol)
1: C2-C3-C4-O5 65°; C3-C4-O5-C6 -172°; C4-O5-C6-C7 -72°; O5-C6-C7-O8 3° | 0.00
2: C2-C3-C4-O5 -179°; C3-C4-O5-C6 -180°; C4-O5-C6-C7 -178°; O5-C6-C7-O8 180° | 0.14
3: C2-C3-C4-O5 -65°; C3-C4-O5-C6 177°; C4-O5-C6-C7 -179°; O5-C6-C7-O8 -173° | 0.43
4: C2-C3-C4-O5 80°; C3-C4-O5-C6 -69°; C4-O5-C6-C7 95°; O5-C6-C7-O8 -2° | 0.67
5: C2-C3-C4-O5 -174°; C3-C4-O5-C6 -80°; C4-O5-C6-C7 94°; O5-C6-C7-O8 -7° | 1.51

15
N#CCCOCC=O conformer 1, 0.00 kcal/mol
N 0.0056 2.5302 -2.6193
C -0.3371 1.4798 -2.2805
C -0.7425 0.1384 -1.8605
C 0.0449 -0.3438 -0.6567
O -0.2951 0.4966 0.4278
C 0.4908 0.2909 1.5610
C 0.2211 -1.0003 2.2961
O -0.5620 -1.8421 1.9375
H -0.5957 -0.5465 -2.6945
H -1.8033 0.1498 -1.6154
H -0.2214 -1.3784 -0.4399
H 1.1203 -0.2836 -0.8551
H 0.2930 1.1130 2.2520
H 1.5651 0.3221 1.3273
H 0.8164 -1.1261 3.2201

15
N#CCCOCC=O conformer 2, 0.14 kcal/mol
N -2.2538 0.0538 3.5326
C -1.3589 0.2215 2.8206
C -0.2467 0.4169 1.8937
C -0.6035 -0.0819 0.5032
O 0.5313 0.1229 -0.3044
C 0.3203 -0.2931 -1.6320
C 1.5994 -0.0676 -2.4003
O 1.7109 -0.3368 -3.5681
H 0.6253 -0.1199 2.2633
H 0.0035 1.4755 1.8527
H -0.8678 -1.1436 0.5353
H -1.4630 0.4700 0.1096
H -0.4849 0.2758 -2.1094
H 0.0599 -1.3560 -1.6839
H 2.4280 0.3626 -1.8128

15
N#CCCOCC=O conformer 3, 0.43 kcal/mol
N 2.7509 -2.0313 0.3621
C 2.4190 -0.9247 0.3383
C 1.9937 0.4746 0.3391
C 0.5181 0.6155 0.6633
O -0.2114 0.0149 -0.3785
C -1.5968 0.0347 -0.1383
C -2.2837 -0.6560 -1.2904
O -3.4816 -0.6749 -1.4100
H 2.1929 0.9058 -0.6405
H 2.5853 1.0174 1.0751
H 0.2877 0.1328 1.6184
H 0.2655 1.6778 0.7440
H -1.9801 1.0571 -0.0567
H -1.8486 -0.4966 0.7869
H -1.6110 -1.1472 -2.0125

15
N#CCCOCC=O conformer 4, 0.67 kcal/mol
N 1.2651 1.9747 1.0987
C 0.5279 1.1096 1.3116
C -0.4429 0.0357 1.5163
C -1.4069 -0.1126 0.3334
O -0.8836 -0.8185 -0.7672
C 0.1389 -0.1744 -1.4753
C 1.5321 -0.5749 -1.0448
O 1.7764 -1.3516 -0.1583
H -1.0171 0.2706 2.4126
H 0.0893 -0.9005 1.6743
H -2.2618 -0.6980 0.6619
H -1.7607 0.8748 0.0204
H 0.0636 0.9181 -1.4217
H 0.0417 -0.4524 -2.5284
H 2.3379 -0.1006 -1.6334

### N#CCCOCCl

1: C2-C3-C4-O5 -66°; C3-C4-O5-C6 169°; C4-O5-C6-Cl7 69° | 0.00
2: C2-C3-C4-O5 180°; C3-C4-O5-C6 -178°; C4-O5-C6-Cl7 -71° | 0.05
3: C2-C3-C4-O5 -67°; C3-C4-O5-C6 -177°; C4-O5-C6-Cl7 -69° | 0.82
4: C2-C3-C4-O5 176°; C3-C4-O5-C6 109°; C4-O5-C6-Cl7 -70° | 0.87
5: C2-C3-C4-O5 179°; C3-C4-O5-C6 85°; C4-O5-C6-Cl7 72° | 1.57

13
N#CCCOCCl conformer 1, 0.00 kcal/mol
N -2.8280 1.4369 -0.4503
C -2.2285 0.5175 -0.0890
C -1.4577 -0.6293 0.3914
C 0.0141 -0.2972 0.5418
O 0.5225 -0.0431 -0.7548
C 1.7819 0.5050 -0.7613
Cl 3.0484 -0.6600 -0.2128
H -1.5742 -1.4530 -0.3111
H -1.8626 -0.9445 1.3520
H 0.1510 0.5827 1.1769
H 0.5399 -1.1407 0.9912
H 2.0272 0.7662 -1.7824
H 1.8661 1.3597 -0.0915

13
N#CCCOCCl conformer 2, 0.05 kcal/mol
N -3.4134 0.5696 -1.1667
C -2.4299 -0.0062 -0.9748
C -1.1729 -0.7025 -0.7100
C -0.2028 0.2003 0.0313
O 0.9702 -0.5664 0.2423
C 1.9475 0.1038 0.9408
Cl 2.7082 1.4233 -0.0247
H -0.7310 -1.0160 -1.6541
H -1.3767 -1.5956 -0.1218
H 0.0266 1.0870 -0.5611
H -0.6223 0.5176 0.9902
H 2.7358 -0.6010 1.1711
H 1.5609 0.5862 1.8376

13
N#CCCOCCl conformer 3, 0.82 kcal/mol
N 0.4474 -1.3618 -2.9027
C -0.0845 -0.5879 -2.2296
C -0.7480 0.4096 -1.3898
C -0.0428 0.6015 -0.0610
O -0.1828 -0.6027 0.6702
C 0.3599 -0.5516 1.9332
Cl 2.1604 -0.4729 1.9173
H -1.7759 0.0947 -1.2167
H -0.7702 1.3557 -1.9293
H 1.0136 0.8295 -0.2093
H -0.5104 1.4262 0.4853
H 0.0363 0.3285 2.4883
H 0.0969 -1.4688 2.4441

13
N#CCCOCCl conformer 4, 0.87 kcal/mol
N -1.9237 -2.8635 0.9320
C -1.2299 -2.1563 0.3365
C -0.3402 -1.2356 -0.3676
C 0.2494 -0.2181 0.6053
O 1.1866 0.6038 -0.0760
C 0.7811 1.8972 -0.2902
Cl -0.5393 2.0322 -1.5219
H 0.4660 -1.8015 -0.8313
H -0.8929 -0.7264 -1.1538
H 0.7851 -0.7318 1.4012
H -0.5423 0.3870 1.0495
H 0.3772 2.3649 0.6058
H 1.6230 2.4483 -0.6894

### N#CCCOCF

1: C2-C3-C4-O5 66°; C3-C4-O5-C6 -167°; C4-O5-C6-F7 -68° | 0.00
2: C2-C3-C4-O5 -179°; C3-C4-O5-C6 -176°; C4-O5-C6-F7 -69° | 0.00
3: C2-C3-C4-O5 176°; C3-C4-O5-C6 92°; C4-O5-C6-F7 -71° | 0.11
4: C2-C3-C4-O5 62°; C3-C4-O5-C6 93°; C4-O5-C6-F7 -68° | 0.96
5: C2-C3-C4-O5 85°; C3-C4-O5-C6 -66°; C4-O5-C6-F7 84° | 1.93

13
N#CCCOCF conformer 1, 0.00 kcal/mol
N -3.1084 -0.4378 0.3410
C -2.0540 -0.4208 0.8134
C -0.7109 -0.4262 1.3926
C 0.3647 -0.4158 0.3232
O 0.2773 0.8261 -0.3531
C 0.9890 0.8645 -1.5239
F 2.3476 0.8179 -1.2708
H -0.5966 0.4496 2.0293
H -0.6024 -1.3132 2.0154
H 1.3444 -0.5247 0.7885
H 0.2162 -1.2371 -0.3835
H 0.7687 1.8097 -2.0088
H 0.7645 0.0079 -2.1633

13
N#CCCOCF conformer 2, 0.00 kcal/mol
N 0.6928 2.5497 2.5122
C 0.4888 2.0970 1.4687
C 0.2282 1.4949 0.1632
C 0.0395 -0.0070 0.2865
O -0.1781 -0.4897 -1.0296
C -0.4595 -1.8322 -1.0746
F 0.6529 -2.5760 -0.7341
H -0.6626 1.9485 -0.2682
H 1.0658 1.7040 -0.5000
H 0.9251 -0.4699 0.7219
H -0.8230 -0.2374 0.9182
H -0.7255 -2.0750 -2.0981
H -1.2444 -2.1069 -0.3662

13
N#CCCOCF conformer 3, 0.11 kcal/mol
N -3.4115 0.3377 -0.8634
C -2.3742 -0.1119 -0.6230
C -1.0487 -0.6297 -0.2904
C -0.2950 0.3718 0.5836
O 0.9613 -0.1507 0.9829
C 2.0024 0.1602 0.1492
F 1.9003 -0.5231 -1.0528
H -1.1560 -1.5711 0.2456
H -0.4960 -0.8240 -1.2062
H -0.1615 1.3159 0.0501
H -0.8566 0.5651 1.4944
H 2.9175 -0.1619 0.6350
H 2.0180 1.2217 -0.1051

13
N#CCCOCF conformer 4, 0.96 kcal/mol
N 2.1069 1.6079 1.8326
C 1.5412 0.6803 1.4394
C 0.8050 -0.4902 0.9634
C -0.6314 -0.1365 0.5910
O -0.6860 0.8047 -0.4679
C -0.7932 0.2518 -1.7155
F 0.3668 -0.4230 -2.0658
H 1.3226 -0.9092 0.1039
H 0.7960 -1.2371 1.7576
H -1.1656 -1.0481 0.3119
H -1.1345 0.3214 1.4394
H -0.9305 1.0638 -2.4219
H -1.5973 -0.4857 -1.7679

### N#CCCOC[N+](=O)[O-]

1: C2-C3-C4-O5 -65°; C3-C4-O5-C6 149°; C4-O5-C6-N7 76°; O5-C6-N7-O8 -6° | 0.00
2: C2-C3-C4-O5 178°; C3-C4-O5-C6 178°; C4-O5-C6-N7 -78°; O5-C6-N7-O8 179° | 0.08
3: C2-C3-C4-O5 65°; C3-C4-O5-C6 173°; C4-O5-C6-N7 78°; O5-C6-N7-O8 -5° | 1.20
4: C2-C3-C4-O5 -178°; C3-C4-O5-C6 -95°; C4-O5-C6-N7 -79°; O5-C6-N7-O8 7° | 1.59

15
N#CCCOC[N+](=O)[O-] conformer 1, 0.00 kcal/mol
N -1.5182 3.0859 0.0085
C -1.7275 1.9572 0.1408
C -1.9467 0.5233 0.3294
C -0.6323 -0.2169 0.4959
O 0.0761 -0.1025 -0.7321
C 1.4350 -0.0857 -0.6330
N 2.0287 -1.4660 -0.3730
O 1.2721 -2.3957 -0.1669
O 3.2462 -1.5094 -0.3791
H -2.5693 0.3727 1.2103
H -2.4811 0.1286 -0.5332
H -0.8147 -1.2667 0.7169
H -0.0459 0.2214 1.3073
H 1.8632 0.2276 -1.5787
H 1.8145 0.5261 0.1868

15
N#CCCOC[N+](=O)[O-] conformer 2, 0.08 kcal/mol
N -2.5048 3.0044 0.8414
C -2.2112 1.9037 0.6480
C -1.7990 0.5221 0.4115
C -0.2859 0.4163 0.3605
O 0.0061 -0.9641 0.1727
C 1.3374 -1.2389 0.0639
N 1.8961 -0.9064 -1.3174
O 3.0873 -1.1269 -1.4487
O 1.1436 -0.4630 -2.1621
H -2.2204 0.1760 -0.5305
H -2.1882 -0.1091 1.2086
H 0.1075 1.0046 -0.4684
H 0.1605 0.7636 1.2955
H 1.9710 -0.6765 0.7509
H 1.5000 -2.3059 0.1740

15
N#CCCOC[N+](=O)[O-] conformer 3, 1.20 kcal/mol
N -0.3876 3.3265 -0.8161
C -0.3492 2.5716 0.0576
C -0.3123 1.6282 1.1753
C -0.4055 0.1864 0.7173
O 0.7610 -0.0879 -0.0487
C 0.9149 -1.3943 -0.4087
N 0.0260 -1.8042 -1.5785
O -0.7725 -1.0013 -2.0176
O 0.1993 -2.9462 -1.9689
H 0.6132 1.7787 1.7289
H -1.1449 1.8489 1.8424
H -1.2976 0.0270 0.1129
H -0.4329 -0.4708 1.5907
H 1.9267 -1.5551 -0.7642
H 0.6615 -2.1076 0.3776

15
N#CCCOC[N+](=O)[O-] conformer 4, 1.59 kcal/mol
N 0.0480 3.6767 1.3531
C 0.4361 2.6054 1.1607
C 0.8776 1.2353 0.9096
C -0.3206 0.3113 0.7107
O 0.1397 -1.0207 0.5111
C 0.2760 -1.3917 -0.7938
N -1.0597 -1.7660 -1.4322
O -2.0796 -1.5865 -0.7980
O -0.9736 -2.2102 -2.5641
H 1.4706 0.8875 1.7537
H 1.5170 1.2302 0.0269
H -0.9448 0.2968 1.5994
H -0.9358 0.6416 -0.1258
H 0.6732 -0.6171 -1.4520
H 0.8759 -2.2928 -0.8593

### N#CCOCC#N

1: C2-C3-O4-C5 64°; C3-O4-C5-C6 64° | 0.00
2: C2-C3-O4-C5 -175°; C3-O4-C5-C6 -63° | 1.95
3: C2-C3-O4-C5 -179°; C3-O4-C5-C6 -180° | 3.94

11
N#CCOCC#N conformer 1, 0.00 kcal/mol
N -1.3333 0.3004 2.4467
C -0.9085 -0.3340 1.5791
C -0.3553 -1.0886 0.4404
O -0.6289 -0.4508 -0.7867
C -0.0234 0.8162 -0.9090
C 1.4472 0.7186 -0.9132
N 2.5973 0.6080 -0.8878
H 0.7188 -1.2198 0.5948
H -0.8266 -2.0654 0.3921
H -0.3280 1.4862 -0.1013
H -0.3593 1.2292 -1.8552

11
N#CCOCC#N conformer 2, 1.95 kcal/mol
N 0.3056 2.2069 2.6624
C 0.1262 1.3636 1.8942
C -0.1132 0.2726 0.9495
O 0.0482 0.7807 -0.3592
C -0.2777 -0.1718 -1.3395
C 0.6168 -1.3440 -1.2983
N 1.3114 -2.2650 -1.2270
H 0.5943 -0.5361 1.1505
H -1.1284 -0.1073 1.0984
H -1.3082 -0.5212 -1.2295
H -0.1750 0.3217 -2.3014

11
N#CCOCC#N conformer 3, 3.94 kcal/mol
N 1.4443 -1.9101 2.5708
C 0.7676 -1.4658 1.7473
C -0.1266 -0.9409 0.7151
O 0.4752 0.1922 0.1321
C -0.3678 0.7383 -0.8564
C 0.2960 1.9030 -1.4427
N 0.7883 2.8246 -1.9342
H -0.3004 -1.7222 -0.0308
H -1.0849 -0.6856 1.1778
H -1.3239 1.0547 -0.4286
H -0.5677 0.0120 -1.6504

### N#CCOCC(F)(F)F

1: C2-C3-O4-C5 62°; C3-O4-C5-C6 87°; O4-C5-C6-F7 -64° | 0.00
2: C2-C3-O4-C5 65°; C3-O4-C5-C6 177°; O4-C5-C6-F7 -180° | 0.50
3: C2-C3-O4-C5 160°; C3-O4-C5-C6 79°; O4-C5-C6-F7 -65° | 1.71
4: C2-C3-O4-C5 180°; C3-O4-C5-C6 180°; O4-C5-C6-F7 180° | 2.30
5: C2-C3-O4-C5 -101°; C3-O4-C5-C6 75°; O4-C5-C6-F7 53° | 2.47

13
N#CCOCC(F)(F)F conformer 1, 0.00 kcal/mol
N 1.0551 2.8813 0.8638
C 0.7165 1.8135 1.1481
C 0.2791 0.4410 1.4612
O -0.8545 0.0695 0.7078
C -0.6675 0.0431 -0.6850
C -0.1294 -1.2900 -1.1615
F 1.0893 -1.5453 -0.6642
F -0.9198 -2.3005 -0.8116
F -0.0293 -1.2835 -2.4926
H 1.1193 -0.2357 1.3070
H -0.0227 0.3943 2.5036
H 0.0062 0.8295 -1.0319
H -1.6424 0.1828 -1.1447

13
N#CCOCC(F)(F)F conformer 2, 0.50 kcal/mol
N -0.4716 0.7058 -3.0973
C -0.8807 0.7832 -2.0192
C -1.3558 0.8766 -0.6251
O -0.8199 -0.1358 0.1850
C 0.5749 -0.0383 0.3253
C 1.0164 -1.1348 1.2644
F 2.3427 -1.0698 1.4206
F 0.4567 -1.0127 2.4668
F 0.7161 -2.3420 0.7945
H -1.1049 1.8702 -0.2432
H -2.4351 0.7565 -0.6072
H 0.8697 0.9194 0.7630
H 1.0916 -0.1784 -0.6276

13
N#CCOCC(F)(F)F conformer 3, 1.71 kcal/mol
N 3.7261 -0.2004 0.9114
C 2.6179 -0.3380 0.6170
C 1.2189 -0.5600 0.2415
O 0.5966 0.7017 0.0967
C -0.5710 0.6852 -0.6760
C -1.7794 0.1776 0.0856
F -1.6381 -1.1083 0.4401
F -2.8653 0.2652 -0.6862
F -2.0003 0.8746 1.1948
H 0.7388 -1.1630 1.0123
H 1.1943 -1.1186 -0.6980
H -0.7766 1.7125 -0.9648
H -0.4622 0.0716 -1.5743

13
N#CCOCC(F)(F)F conformer 4, 2.30 kcal/mol
N -2.1580 -2.6030 1.8115
C -1.6289 -1.6172 1.5259
C -0.9825 -0.3427 1.2081
O -0.2017 -0.5105 0.0502
C 0.4372 0.6857 -0.3041
C 1.2578 0.4237 -1.5443
F 1.8754 1.5549 -1.9040
F 0.5018 0.0278 -2.5640
F 2.1885 -0.5031 -1.3376
H -0.3663 -0.0401 2.0599
H -1.7573 0.4148 1.0565
H -0.2810 1.4764 -0.5386
H 1.1149 1.0333 0.4806